Computed electron affinities of radicals (isolated molecules, 298.15 K, from a machine-learned potential, ±0.02 eV):

radical                  anion                     electron affinity (eV)
O=C(OCc1ccccc1)[C](O)Br  O=C(OCc1ccccc1)[C-](O)Br  1.769
C=CCC[C](C=C)C=O         C=CCC[C-](C=C)C=O         1.925
CC(C)C1CC(F)CCC1[O]      CC(C)C1CC(F)CCC1[O-]      2.293